**Reaction energies, calculated (isolated molecules, 298.15 K, from a machine-learned potential, ±0.7 kcal/mol)**

{"reaction": "CC(C)(C=NO)c1c[nH]c(F)n1 + C ⇌ CC + CC(C=NO)c1c[nH]c(F)n1", "heat_of_reaction_kcal_per_mol": 5.0}
{"reaction": "CC(C)(C=NO)c1c[nH]c(F)n1 + [H][H] ⇌ CC(C)(CNO)c1c[nH]c(F)n1", "heat_of_reaction_kcal_per_mol": -14.8}